## Conformers, calculated (isolated molecules, atoms numbered as in the SMILES, hydrogens last, machine-learned potential, ±0.1 kcal/mol)

### CC[C@@H]1CNCO[C@@H]2[C@@H](CN(C)C)C[C@@H](S)C[C@H]12

| conformer | shape | energy above the lowest (kcal/mol) |
| --- | --- | --- |
| 1 | C1-C2-C3-C4 -60°; C8-C9-C10-N11 169°; C9-C10-N11-C12 -173°; C14-C15-S16-H43 -10°; O7 on C8 axial; C10 on C9 axial; S16 on C15 axial; C3 on C18 equatorial | 0.00 |
| 2 | C1-C2-C3-C4 -169°; C8-C9-C10-N11 173°; C9-C10-N11-C12 -169°; C14-C15-S16-H43 -177°; O7 on C8 axial; C10 on C9 axial; S16 on C15 axial; C3 on C18 equatorial | 0.02 |
| 3 | C1-C2-C3-C4 -60°; C8-C9-C10-N11 56°; C9-C10-N11-C12 144°; C14-C15-S16-H43 54°; O7 on C8 axial; C10 on C9 axial; S16 on C15 axial; C3 on C18 equatorial | 3.79 |
| 4 | C1-C2-C3-C4 -68°; C8-C9-C10-N11 176°; C9-C10-N11-C12 68°; C14-C15-S16-H43 177° | 4.75 |
| 5 | C1-C2-C3-C4 -60°; C8-C9-C10-N11 -59°; C9-C10-N11-C12 90°; C14-C15-S16-H43 -168°; O7 on C8 axial; C10 on C9 axial; S16 on C15 axial; C3 on C18 equatorial | 4.77 |

### CC[C@@H]1CNCO[C@@H]2[C@@H](CN(C)C)C[C@H](S)C[C@H]12

| conformer | shape | energy above the lowest (kcal/mol) |
| --- | --- | --- |
| 1 | C1-C2-C3-C4 -54°; C8-C9-C10-N11 -51°; C9-C10-N11-C12 -66°; C14-C15-S16-H43 -62°; O7 on C8 axial; C10 on C9 axial; S16 on C15 equatorial; C3 on C18 equatorial | 0.00 |
| 2 | C1-C2-C3-C4 -142°; C8-C9-C10-N11 62°; C9-C10-N11-C12 98°; C14-C15-S16-H43 -65° | 1.60 |
| 3 | C1-C2-C3-C4 74°; C8-C9-C10-N11 -57°; C9-C10-N11-C12 172°; C14-C15-S16-H43 -75° | 2.83 |
| 4 | C1-C2-C3-C4 -144°; C8-C9-C10-N11 173°; C9-C10-N11-C12 -172°; C14-C15-S16-H43 60°; O7 on C8 axial; C10 on C9 axial; S16 on C15 equatorial; C3 on C18 equatorial | 3.26 |
| 5 | C1-C2-C3-C4 -56°; C8-C9-C10-N11 -75°; C9-C10-N11-C12 -50°; C14-C15-S16-H43 65° | 3.36 |

### CC[C@@H]1CNCO[C@H]2[C@@H](CN(C)C)C[C@@H](S)C[C@@H]12

| conformer | shape | energy above the lowest (kcal/mol) |
| --- | --- | --- |
| 1 | C1-C2-C3-C4 56°; C8-C9-C10-N11 -52°; C9-C10-N11-C12 -71°; C14-C15-S16-H43 178°; O7 on C8 axial; C10 on C9 equatorial; S16 on C15 equatorial; C3 on C18 equatorial | 0.00 |
| 2 | C1-C2-C3-C4 -71°; C8-C9-C10-N11 -126°; C9-C10-N11-C12 -67°; C14-C15-S16-H43 61°; O7 on C8 axial; C10 on C9 equatorial; S16 on C15 equatorial; C3 on C18 equatorial | 2.44 |
| 3 | C1-C2-C3-C4 -160°; C8-C9-C10-N11 -52°; C9-C10-N11-C12 -68°; C14-C15-S16-H43 179°; O7 on C8 axial; C10 on C9 equatorial; S16 on C15 equatorial; C3 on C18 equatorial | 2.64 |
| 4 | C1-C2-C3-C4 -68°; C8-C9-C10-N11 -52°; C9-C10-N11-C12 168°; C14-C15-S16-H43 64°; O7 on C8 axial; C10 on C9 equatorial; S16 on C15 equatorial; C3 on C18 equatorial | 2.87 |
| 5 | C1-C2-C3-C4 -170°; C8-C9-C10-N11 -177°; C9-C10-N11-C12 70°; C14-C15-S16-H43 61°; O7 on C8 axial; C10 on C9 equatorial; S16 on C15 equatorial; C3 on C18 equatorial | 3.91 |

### CC[C@@H]1CNc2nncnc2C1

| conformer | shape | energy above the lowest (kcal/mol) |
| --- | --- | --- |
| 1 | C1-C2-C3-C4 -176° | 0.00 |
| 2 | C1-C2-C3-C4 -64° | 0.09 |
| 3 | C1-C2-C3-C4 -58° | 0.26 |
| 4 | C1-C2-C3-C4 -170° | 0.52 |
| 5 | C1-C2-C3-C4 58° | 1.12 |

### CC[C@@H]1CO[C@@H](C(C)(C)[C@H](C=O)C(C)(C)C)[C@H](Br)C1

| conformer | shape | energy above the lowest (kcal/mol) |
| --- | --- | --- |
| 1 | C1-C2-C3-C4 -66°; O5-C6-C7-C8 -163°; C6-C7-C10-C11 -47°; C7-C10-C11-O12 124°; C7-C10-C13-C14 82°; C2 on C3 equatorial; C7 on C6 equatorial; Br18 on C17 equatorial | 0.00 |
| 2 | C1-C2-C3-C4 -174°; O5-C6-C7-C8 70°; C6-C7-C10-C11 80°; C7-C10-C11-O12 94°; C7-C10-C13-C14 -169°; C2 on C3 equatorial; C7 on C6 equatorial; Br18 on C17 equatorial | 0.91 |
| 3 | C1-C2-C3-C4 -177°; O5-C6-C7-C8 59°; C6-C7-C10-C11 -76°; C7-C10-C11-O12 93°; C7-C10-C13-C14 -73°; C2 on C3 equatorial; C7 on C6 equatorial; Br18 on C17 equatorial | 1.51 |
| 4 | C1-C2-C3-C4 61°; O5-C6-C7-C8 67°; C6-C7-C10-C11 81°; C7-C10-C11-O12 99°; C7-C10-C13-C14 -167°; C2 on C3 equatorial; C7 on C6 equatorial; Br18 on C17 equatorial | 2.08 |
| 5 | C1-C2-C3-C4 64°; O5-C6-C7-C8 58°; C6-C7-C10-C11 -76°; C7-C10-C11-O12 93°; C7-C10-C13-C14 52°; C2 on C3 equatorial; C7 on C6 equatorial; Br18 on C17 equatorial | 2.67 |

### CC[C@@H]1CO[C@@](Cl)(SC(=O)N[C@H]2CCC[C@@H](C(F)(F)F)C2)O1

| conformer | shape | energy above the lowest (kcal/mol) |
| --- | --- | --- |
| 1 | C1-C2-C3-C4 -67°; O5-C6-S8-C9 69°; C6-S8-C9-O10 -11°; S8-C9-N11-C12 -176°; C9-N11-C12-C13 79°; N11 on C12 equatorial; C17 on C16 equatorial | 0.00 |
| 2 | C1-C2-C3-C4 178°; O5-C6-S8-C9 -60°; C6-S8-C9-O10 -163°; S8-C9-N11-C12 -176°; C9-N11-C12-C13 77°; N11 on C12 equatorial; C17 on C16 equatorial; hydrogen bond N11-H···O5 2.04 Å | 0.79 |
| 3 | C1-C2-C3-C4 178°; O5-C6-S8-C9 -59°; C6-S8-C9-O10 -166°; S8-C9-N11-C12 -177°; C9-N11-C12-C13 114°; N11 on C12 equatorial; C17 on C16 equatorial; hydrogen bond N11-H···O5 2.05 Å | 1.20 |
| 4 | C1-C2-C3-C4 61°; O5-C6-S8-C9 69°; C6-S8-C9-O10 -159°; S8-C9-N11-C12 172°; C9-N11-C12-C13 158°; N11 on C12 equatorial; C17 on C16 equatorial; hydrogen bond N11-H···O22 1.98 Å | 1.75 |
| 5 | C1-C2-C3-C4 178°; O5-C6-S8-C9 -70°; C6-S8-C9-O10 31°; S8-C9-N11-C12 180°; C9-N11-C12-C13 157°; N11 on C12 equatorial; C17 on C16 equatorial | 3.47 |